Calculated positions (Å), a relaxed molecule. Atoms in the order of the SMILES, hydrogens last

{"atoms": ["C", "C", "N", "O", "C", "C", "C", "N", "C", "C", "H", "H", "H", "H", "H", "H", "H", "H", "H", "H"],
 "positions": [[-1.046, -1.797, -0.316], [0.307, -1.099, -0.222], [0.956, -1.181, -1.509], [1.075, -1.678, 0.834], [0.116, 0.359, 0.146], [-0.297, 1.277, -0.816], [-0.516, 2.594, -0.437], [-0.352, 3.05, 0.808], [0.046, 2.161, 1.719], [0.289, 0.819, 1.445], [-1.555, -1.745, 0.643], [-1.661, -1.326, -1.078], [-0.905, -2.847, -0.584], [1.892, -0.803, -1.449], [1.024, -2.144, -1.813], [1.1, -2.626, 0.689], [-0.434, 0.97, -1.841], [-0.837, 3.323, -1.17], [0.18, 2.539, 2.725], [0.615, 0.149, 2.226]]}

Bonds of each atom but hydrogen, with their lengths:
C1: C2 1.525, H11 1.087, H12 1.087, H13 1.093
C2: C1 1.525, N3 1.444, O4 1.428, C5 1.516
N3: C2 1.444, H14 1.011, H15 1.012
O4: C2 1.428, H16 0.959
C5: C2 1.516, C6 1.392, C10 1.389
C6: C5 1.392, C7 1.388, H17 1.079
C7: C6 1.388, N8 1.336, H18 1.082
N8: C7 1.336, C9 1.334
C9: N8 1.334, C10 1.391, H19 1.083
C10: C5 1.389, C9 1.391, H20 1.079

Aromatic bonds: C5:C6, C5:C10, C6:C7, C7:N8, N8:C9, C9:C10

SMILES: C[C@](N)(O)c1ccncc1